**Calculated bonds broken and formed (isolated molecules, 298.15 K, bond dissociation enthalpies in kJ/mol, ±3 kJ/mol)**

CC(=O)Oc1c[nH]c2cc(C=O)ccc12 + C (methane) -> COC(C)=O (methyl acetate) + O=Cc1ccc2cc[nH]c2c1
Broken: O-C in CC(=O)Oc1c[nH]c2cc(C=O)ccc12 439, C-H in C (methane) 438
Formed: O-C in COC(C)=O (methyl acetate) 365, C-H in O=Cc1ccc2cc[nH]c2c1 503
ΔH = 877 - 868 = 9 kJ/mol